Hydrogenation of the C=O bond with [H][H] by substituent (computed, isolated molecules, 298.15 K, ±3 kJ/mol):

substituent: molecule | product | reaction enthalpy (kJ/mol)
cyano: N#CCC(=O)CC(F)(F)F | N#CCC(O)CC(F)(F)F | -85.0
carbamoyl: NC(=O)CC(=O)CC(F)(F)F | NC(=O)CC(O)CC(F)(F)F | -84.8
acetamido: CC(=O)NCC(=O)CC(F)(F)F | CC(=O)NCC(O)CC(F)(F)F | -84.8
bromo: O=C(CBr)CC(F)(F)F | OC(CBr)CC(F)(F)F | -84.2
methoxy: COCC(=O)CC(F)(F)F | COCC(O)CC(F)(F)F | -82.6
ethynyl: C#CCC(=O)CC(F)(F)F | C#CCC(O)CC(F)(F)F | -81.3
amino: NCC(=O)CC(F)(F)F | NCC(O)CC(F)(F)F | -78.6
mercapto: O=C(CS)CC(F)(F)F | OC(CS)CC(F)(F)F | -78.1
cyclopropyl: O=C(CC1CC1)CC(F)(F)F | OC(CC1CC1)CC(F)(F)F | -74.4
methylthio: CSCC(=O)CC(F)(F)F | CSCC(O)CC(F)(F)F | -73.9
phosphono: O=C(CC(F)(F)F)CP(=O)(O)O | O=P(O)(O)CC(O)CC(F)(F)F | -71.8
H: CC(=O)CC(F)(F)F | CC(O)CC(F)(F)F | -71.4